**Geometry and vibrations (computed, gas phase, Å, at the energy minimum)**

O=C(N[C@H](CO)c1cccnc1)N1CC[C@H]2CNC[C@H]21, C14H20N4O2

Frequencies (harmonic, cm-1): 18, 27, 45, 50, 77, 90, 106, 125, 138, 185, 200, 228, 247, 279, 307, 330, 377, 388, 399, 406, 474, 502, 537, 575, 599, 622, 658, 663, 675, 725, 730, 776, 782, 813, 825, 841, 856, 883, 902, 923, 947, 953, 956, 968, 974, 974, 1006, 1007, 1043, 1044, 1059, 1063, 1082, 1090, 1123, 1134, 1137, 1150, 1166, 1184, 1213, 1217, 1223, 1241, 1241, 1264, 1268, 1279, 1301, 1314, 1318, 1324, 1333, 1344, 1354, 1367, 1373, 1383, 1389, 1396, 1427, 1458, 1472, 1495, 1499, 1500, 1507, 1509, 1516, 1535, 1551, 1620, 1642, 1706, 2984, 3018, 3019, 3034, 3038, 3049, 3059, 3078, 3094, 3106, 3114, 3124, 3130, 3160, 3177, 3183, 3210, 3518, 3610, 3619
Zero-point energy: 9.320 eV
Entropy at 298.15 K (vibrations below 60 cm^-1 counted as 60): 571.1 J/(mol K)
Rotational constants (GHz): 0.573, 0.197, 0.167

40
O=C(N[C@H](CO)c1cccnc1)N1CC[C@H]2CNC[C@H]21 C14H20N4O2
H -1.50 0.66 2.34
H -0.80 -0.19 4.44
C -1.26 0.54 -0.34
C -1.78 -1.61 -3.16
C 0.09 -1.10 -1.69
O -1.71 3.12 1.68
C 0.54 0.42 2.89
H 0.34 2.86 1.41
H -0.04 -0.63 -4.91
C -0.49 2.52 2.04
N 1.18 0.17 -3.39
H -1.91 0.56 -3.19
H -2.05 2.63 0.92
H 0.24 -1.82 -0.88
C 0.23 -0.13 4.13
H 2.23 -0.94 -1.97
H 0.03 -2.82 -3.04
H 1.36 -1.60 -4.48
H 0.54 0.95 -3.39
H 1.04 -1.02 5.91
O -2.23 1.28 -0.24
C 0.56 -0.97 -4.08
C -0.52 0.98 1.98
H 3.38 -0.84 5.09
N 2.89 0.03 3.30
H 0.30 -0.36 0.60
H -2.11 -1.65 -4.20
C 2.56 -0.49 4.48
H -2.28 -2.40 -2.61
N -0.29 0.45 0.63
C 1.36 -0.29 -2.02
H -0.28 2.81 3.07
N -1.07 -0.24 -1.43
H 2.19 0.91 1.58
H -3.06 -0.19 -2.08
H 1.51 0.55 -1.34
C -2.06 -0.27 -2.50
C -0.26 -1.77 -3.04
C 1.25 -0.59 4.94
C 1.89 0.48 2.53

NS(=O)(=O)[C@H]1CNCS1, C3H8N2O2S2

Frequencies (harmonic, cm-1): 53, 76, 148, 224, 227, 288, 310, 355, 406, 494, 504, 560, 589, 624, 680, 712, 846, 849, 916, 922, 961, 964, 1063, 1090, 1150, 1166, 1183, 1203, 1254, 1281, 1338, 1379, 1399, 1485, 1496, 1507, 1583, 3078, 3086, 3114, 3148, 3161, 3522, 3539, 3656
Zero-point energy: 3.570 eV
Entropy at 298.15 K (vibrations below 60 cm^-1 counted as 60): 399.2 J/(mol K)
Rotational constants (GHz): 2.254, 0.981, 0.842

17
NS(=O)(=O)[C@H]1CNCS1 C3H8N2O2S2
N 0.50 -0.80 2.05
H 1.39 0.99 2.70
S -0.14 -0.08 -1.65
H -0.10 2.04 -2.35
H -0.90 -1.97 1.02
O -0.80 -1.18 -2.28
H -1.23 1.09 -3.17
C -0.71 -0.01 0.04
C -0.12 -1.24 0.82
O 1.29 0.01 -1.63
C 1.11 0.47 1.79
S -0.14 1.47 0.88
H 0.64 -1.71 0.19
H 1.98 0.34 1.15
N -0.77 1.29 -2.29
H -1.79 -0.02 -0.01
H -0.22 -0.67 2.76

CN(C)[C@]1(N(C)c2cnoc2)C[C@@H](Br)CCN1, C11H19BrN4O

Frequencies (harmonic, cm-1): 33, 42, 68, 91, 117, 126, 140, 175, 181, 217, 232, 239, 268, 276, 314, 318, 373, 377, 383, 408, 446, 474, 507, 528, 557, 572, 612, 668, 693, 731, 754, 795, 828, 845, 890, 897, 908, 921, 941, 962, 977, 1016, 1039, 1059, 1083, 1103, 1120, 1130, 1141, 1151, 1157, 1164, 1175, 1186, 1203, 1209, 1219, 1241, 1270, 1299, 1303, 1319, 1331, 1336, 1370, 1393, 1402, 1410, 1451, 1457, 1472, 1476, 1479, 1487, 1492, 1504, 1505, 1506, 1513, 1521, 1524, 1539, 1643, 2974, 2981, 2987, 2990, 3054, 3060, 3075, 3075, 3090, 3100, 3106, 3119, 3124, 3130, 3155, 3180, 3284, 3294, 3540
Zero-point energy: 8.344 eV
Entropy at 298.15 K (vibrations below 60 cm^-1 counted as 60): 548.2 J/(mol K)
Rotational constants (GHz): 0.452, 0.265, 0.212

36
CN(C)[C@]1(N(C)c2cnoc2)C[C@@H](Br)CCN1 C11H19BrN4O
Br -3.35 -1.56 -1.83
C 0.06 -0.05 0.21
C 1.44 1.15 -1.44
C 1.37 2.19 -2.32
N 2.56 0.62 -3.34
C 0.58 0.05 2.62
H -2.37 -1.44 0.42
O 2.03 1.90 -3.45
H -1.77 0.71 -0.71
H -2.02 0.25 2.86
H 1.74 -1.14 0.53
N 0.89 -1.23 -0.01
H 0.92 -3.29 0.11
C -0.97 -2.64 -0.69
H 1.19 3.15 0.09
C -1.88 -1.44 -0.55
H -1.48 1.77 2.17
C -1.11 -0.15 -0.78
H -1.52 -3.56 -0.47
H 1.37 -0.68 2.43
N 0.95 1.10 -0.12
H -0.15 -2.55 1.30
H -0.69 -0.17 -1.78
C 0.21 -2.49 0.27
H -2.39 0.62 1.19
N -0.42 -0.00 1.58
H 0.92 3.16 -2.28
H 2.52 -0.79 -1.85
H -0.49 2.68 -0.22
C 2.22 0.19 -2.16
H 0.11 -0.21 3.57
H 1.06 1.04 2.73
H 0.25 2.39 1.37
C -1.63 0.71 1.95
C 0.44 2.39 0.30
H -0.60 -2.70 -1.71

COCNS(=O)(=O)CSC, C4H11NO3S2

Frequencies (harmonic, cm-1): 40, 65, 77, 103, 137, 165, 175, 211, 238, 268, 288, 326, 356, 392, 475, 536, 598, 608, 717, 745, 794, 824, 863, 988, 989, 1009, 1097, 1135, 1149, 1168, 1191, 1200, 1238, 1249, 1294, 1356, 1396, 1412, 1425, 1467, 1474, 1488, 1500, 1503, 1514, 1526, 3004, 3027, 3053, 3064, 3072, 3087, 3145, 3152, 3158, 3168, 3567
Zero-point energy: 4.542 eV
Entropy at 298.15 K (vibrations below 60 cm^-1 counted as 60): 462.8 J/(mol K)
Rotational constants (GHz): 1.384, 0.740, 0.559

21
COCNS(=O)(=O)CSC C4H11NO3S2
H 0.87 -0.01 -2.34
C -0.00 2.46 2.19
H -0.40 2.31 3.20
H 2.14 -2.22 -2.70
O -1.31 -1.71 -1.56
N -1.30 -0.47 0.56
C 0.70 -0.08 -1.27
H -1.95 1.46 0.82
S -1.04 -0.40 -1.05
O 0.00 1.25 1.46
H -1.72 0.51 2.31
H 0.71 -2.95 -1.91
H 1.03 2.80 2.26
O -1.75 0.75 -1.53
H -0.81 -1.25 0.98
H 0.90 0.88 -0.79
H -0.60 3.23 1.69
C 1.72 -2.59 -1.76
S 1.76 -1.30 -0.50
H 2.35 -3.40 -1.39
C -1.31 0.74 1.33

C/N=C(\CN(C)C)C(F)F, C6H12F2N2

Frequencies (harmonic, cm-1): 57, 63, 81, 107, 150, 204, 212, 264, 270, 313, 349, 379, 392, 408, 449, 578, 631, 708, 866, 882, 984, 1039, 1065, 1070, 1081, 1114, 1123, 1144, 1163, 1181, 1210, 1270, 1308, 1328, 1379, 1390, 1418, 1440, 1446, 1474, 1476, 1492, 1494, 1503, 1507, 1513, 1518, 1732, 2947, 2959, 2963, 3040, 3059, 3076, 3086, 3115, 3125, 3130, 3132, 3143
Zero-point energy: 5.021 eV
Entropy at 298.15 K (vibrations below 60 cm^-1 counted as 60): 442.2 J/(mol K)
Rotational constants (GHz): 1.614, 0.971, 0.770

22
C/N=C(\CN(C)C)C(F)F C6H12F2N2
H 1.75 2.93 -0.95
F -2.76 0.47 0.57
N 0.50 -0.95 -0.30
H 1.57 -2.70 -0.68
H 2.16 -1.75 0.69
H -1.22 -0.54 -1.43
H 1.93 1.26 -0.34
H 0.68 -2.72 0.85
H -0.35 -2.01 -1.88
H -0.54 -0.64 1.52
C 1.29 1.94 -0.90
H -2.29 2.41 0.58
C -0.52 1.18 0.39
C -0.67 -1.39 -1.04
F -1.87 1.46 2.29
H 1.21 1.56 -1.92
C 1.26 -2.09 0.17
C -1.90 1.46 0.93
N -0.05 2.09 -0.35
H -1.35 -1.98 -0.41
C 0.13 -0.11 0.83
H 1.04 0.13 1.39

CC(=O)SCC(C)C, C6H12OS

Frequencies (harmonic, cm-1): 52, 64, 68, 84, 206, 231, 236, 272, 311, 374, 399, 435, 497, 536, 638, 754, 822, 864, 934, 970, 977, 982, 1029, 1113, 1146, 1154, 1204, 1254, 1285, 1366, 1375, 1394, 1406, 1420, 1449, 1475, 1484, 1495, 1500, 1510, 1518, 1746, 3026, 3028, 3044, 3053, 3056, 3099, 3104, 3115, 3117, 3118, 3133, 3160
Zero-point energy: 4.655 eV
Entropy at 298.15 K (vibrations below 60 cm^-1 counted as 60): 424.3 J/(mol K)
Rotational constants (GHz): 3.091, 0.963, 0.850

20
CC(=O)SCC(C)C C6H12OS
C 0.03 2.23 -0.08
C 0.49 -0.24 0.95
H 1.26 -0.81 1.48
C -0.33 -1.16 0.05
H 1.19 -1.32 -1.50
O -1.07 2.05 0.38
H 1.22 -2.62 -0.30
C 0.57 -1.97 -0.88
H -0.15 0.25 1.68
H -1.78 -2.75 0.30
H -1.85 -1.51 1.56
H -0.99 -0.54 -0.55
H 1.46 3.66 -0.82
H -0.03 -2.60 -1.54
C 0.40 3.46 -0.87
H -0.17 4.31 -0.50
H -0.54 -2.71 1.55
H 0.12 3.29 -1.91
S 1.36 1.07 0.07
C -1.18 -2.08 0.92